Geometry (calculated, gas phase, Å, at the energy minimum)

25
C8H13F3O
H 1.6698 2.3471 -0.7597
H -1.3228 3.0918 -0.9478
H -1.0104 -2.6780 1.2431
C 0.0084 -3.0803 -0.5478
H -0.5867 1.8705 -1.9841
H -0.7027 1.7421 1.0643
H -2.0122 1.4721 -1.0231
H 0.8158 3.5409 0.2165
H -1.4754 -0.9591 -0.8875
C 1.0849 2.4871 0.1515
C 0.2138 0.1373 0.0115
O 0.8392 -1.7782 1.2612
C -1.0780 2.0325 -1.0227
H 2.1268 -0.2105 1.0404
F 0.6517 -4.1542 -0.0948
H 1.7254 2.2527 1.0013
H 0.7443 0.1049 2.1094
C -0.9724 -0.8280 0.0675
C 1.0593 -0.3686 1.1729
C -0.3470 -2.1238 0.5769
F -1.1055 -3.5061 -1.1625
H -1.7056 -0.4721 0.7929
H 0.7596 -0.0213 -0.9220
F 0.7822 -2.5091 -1.4774
C -0.1623 1.6103 0.1198
SMILES: CC(C)[C@H]1CO[C@H](C(F)(F)F)C1